Bond dissociation enthalpy by substituent (calculated, gas phase, 298.15 K, ±2 kJ/mol)

substituent	molecule	product	bond dissociation enthalpy (kJ/mol)
trimethylsilyl	COCC(O)(C#N)C[Si](C)(C)C	COC[C](O)C#N + [CH2][Si](C)(C)C	324.2
aminomethyl	COCC(O)(C#N)CCN	COC[C](O)C#N + [CH2]CN	342.8
vinyl	C=CCC(O)(C#N)COC	[CH2]C=C + COC[C](O)C#N	270.5
dimethylamino	COCC(O)(C#N)CN(C)C	COC[C](O)C#N + [CH2]N(C)C	297.5
H	COCC(C)(O)C#N	COC[C](O)C#N + [CH3]	333.1
cyanomethyl	COCC(O)(C#N)CCC#N	COC[C](O)C#N + [CH2]CC#N	333.6

substituent	molecule	product	bond dissociation enthalpy (kJ/mol)
cyanomethyl	C#CCC(CC#N)CC=O	C#CCC([CH2])CC#N + [CH]=O	354.3
acetyl	C#CCC(CC=O)C(C)=O	C#CCC([CH2])C(C)=O + [CH]=O	357.1
cyclopropyl	C#CCC(CC=O)C1CC1	C#CCC([CH2])C1CC1 + [CH]=O	354.7
methyl	C#CCC(C)CC=O	C#CCC([CH2])C + [CH]=O	353.5
hydroxy	C#CCC(O)CC=O	C#CCC([CH2])O + [CH]=O	359.7
difluoromethyl	C#CCC(CC=O)C(F)F	C#CCC([CH2])C(F)F + [CH]=O	353.5
trifluoromethoxy	C#CCC(CC=O)OC(F)(F)F	C#CCC([CH2])OC(F)(F)F + [CH]=O	349.0
H	C#CCCCC=O	C#CCC[CH2] + [CH]=O	353.4

substituent	molecule	product	bond dissociation enthalpy (kJ/mol)
tert-butyl	COP(=O)(CC(O)CC(C)(C)C)OC	[CH2]P(=O)(OC)OC + CC(C)(C)C[CH]O	372.5
acetoxy	COP(=O)(CC(O)COC(C)=O)OC	[CH2]P(=O)(OC)OC + CC(=O)OC[CH]O	356.6
H	COP(=O)(CC(C)O)OC	[CH2]P(=O)(OC)OC + C[CH]O	378.0
bromo	COP(=O)(CC(O)CBr)OC	[CH2]P(=O)(OC)OC + O[CH]CBr	355.0
chloro	COP(=O)(CC(O)CCl)OC	[CH2]P(=O)(OC)OC + O[CH]CCl	371.7
cyano	COP(=O)(CC(O)CC#N)OC	[CH2]P(=O)(OC)OC + N#CC[CH]O	385.5
nitro	COP(=O)(CC(O)C[N+](=O)[O-])OC	[CH2]P(=O)(OC)OC + O=[N+]([O-])C[CH]O	369.0
methylthio	COP(=O)(CC(O)CSC)OC	[CH2]P(=O)(OC)OC + CSC[CH]O	359.9